# Conformers of FC(F)(F)c1ccc([C@@H]2CCCO2)cc1 (calculated, isolated molecules, atoms numbered as in the SMILES, hydrogens last, ±0.1 kcal/mol)

conformer	shape	ΔE (kcal/mol)
1	F1-C2-C5-C6 114°; C7-C8-C9-C10 110°	0.00
2	F1-C2-C5-C6 92°; C7-C8-C9-C10 106°	0.02
3	F1-C2-C5-C6 -23°; C7-C8-C9-C10 96°	0.10